# Computed electron affinities of radicals (isolated molecules, 298.15 K, ±0.5 kcal/mol)

{"radical": "C1CN=N[N]1", "anion": "C1C[N-]N=N1", "electron_affinity_kcal_per_mol": 45.2}
{"radical": "C1CC1C1CN=N[N]1", "anion": "C1CC1C1CN=N[N-]1", "electron_affinity_kcal_per_mol": 50.0}
{"radical": "C=CC1CN=N[N]1", "anion": "C=CC1CN=N[N-]1", "electron_affinity_kcal_per_mol": 50.8}
{"radical": "[O]CCC1CCN=N1", "anion": "[O-]CCC1CCN=N1", "electron_affinity_kcal_per_mol": 51.4}
{"radical": "C=C(C)C1CN=N[N]1", "anion": "C=C(C)C1CN=N[N-]1", "electron_affinity_kcal_per_mol": 51.4}
{"radical": "CC#CC1CN=N[N]1", "anion": "CC#CC1CN=N[N-]1", "electron_affinity_kcal_per_mol": 51.7}
{"radical": "C#CC1CN=N[N]1", "anion": "C#CC1CN=N[N-]1", "electron_affinity_kcal_per_mol": 54.8}
{"radical": "[O]B(O)C1CCN=N1", "anion": "[O-]B(O)C1CCN=N1", "electron_affinity_kcal_per_mol": 79.1}
{"radical": "[C]#CC1CN=NN1", "anion": "[C-]#CC1CN=NN1", "electron_affinity_kcal_per_mol": 79.6}